Tautomeric equilibria (computed, isolated molecules, 298.15 K, machine-learned potential, ±0.6 kcal/mol)

tautomer A: tautomer B; ΔH (A to B) (kcal/mol); ΔG (A to B) (kcal/mol); B at equilibrium (%)
COC(=O)C[Si](C)(C)c1cncc(O)c1O: COC(O)=C[Si](C)(C)c1c[nH]cc(O)c1=O; 21.2; 20.7; <1
COC(=O)C[Si](C)(C)c1cncc(O)c1O: COC(=O)C[Si](C)(C)c1c[nH]cc(O)c1=O; -2.5; -2.9; >99
COC(=O)C[Si](C)(C)c1cncc(O)c1O: COC(O)=C[Si](C)(C)C1=CN=CC(=O)C1O; 51.5; 50.8; <1
COC(=O)C[Si](C)(C)c1cncc(O)c1O: COC(=O)C[Si](C)(C)C1=CN=CC(O)C1=O; 23.0; 22.2; <1
CC(C)(C)n1nnc(C(=O)Nc2csnn2)n1: CC(C)(C)n1nnc(C(O)=Nc2csnn2)n1; 10.9; 11.2; <1
CCc1cc(F)c(OC(C)=O)o1: C=C(O)Oc1oc(CC)cc1F; 27.0; 27.4; <1
N#CC(C#N)CCC(=O)O: N#CC(C#N)CC=C(O)O; 24.8; 24.1; <1
CC(=O)OCNS(=O)(=O)CC1CC1: C=C(O)OCNS(=O)(=O)CC1CC1; 27.2; 28.3; <1
CC(C)(C)c1ccc(C(=O)O)[nH]1: CC(C)(C)C1=NC(=C(O)O)C=C1; 25.0; 25.1; <1
CC(C)(C)c1ccc(C(=O)O)[nH]1: CC(C)(C)C1=NC(C(=O)O)C=C1; 18.8; 18.7; <1